Proton affinities of C#Cc1coc(C)n1 (calculated, isolated molecules, 298.15 K, ±1.9 kJ/mol)

ion formed: atom, proton affinity (kJ/mol)
C#Cc1coc(C)[nH+]1: N, 901.0